Conformers (calculated, gas phase, atoms numbered as in the SMILES, hydrogens last, ±0.4 kJ/mol)

FC[C@H]1CC[C@H](c2ccc(C(F)(F)F)cc2)C1:

conformer: shape | energy above the lowest (kJ/mol)
- 1: F1-C2-C3-C4 -63°; C5-C6-C7-C8 119°; C9-C10-C11-F12 10° | 0.0
- 2: F1-C2-C3-C4 -63°; C5-C6-C7-C8 179°; C9-C10-C11-F12 -59° | 2.3
- 3: F1-C2-C3-C4 62°; C5-C6-C7-C8 -68°; C9-C10-C11-F12 157° | 2.3

FC[C@H]1CC[C@@H](c2ccc(C(F)(F)F)cc2)C1:

- 1: F1-C2-C3-C4 -179°; C5-C6-C7-C8 -119°; C9-C10-C11-F12 6° | 0.0
- 2: F1-C2-C3-C4 64°; C5-C6-C7-C8 50°; C9-C10-C11-F12 31° | 1.5
- 3: F1-C2-C3-C4 -58°; C5-C6-C7-C8 -125°; C9-C10-C11-F12 31° | 1.7
- 4: F1-C2-C3-C4 -58°; C5-C6-C7-C8 112°; C9-C10-C11-F12 40° | 1.8

COc1cccc(CCC(N)=O)c1:

- 1: C1-O2-C3-C4 179°; C6-C7-C8-C9 -91°; C7-C8-C9-C10 -67°; C8-C9-C10-N11 133°; C9-C10-N11-H24 -12° | 0.0
- 2: C1-O2-C3-C4 -1°; C6-C7-C8-C9 -93°; C7-C8-C9-C10 64°; C8-C9-C10-N11 -125°; C9-C10-N11-H24 172° | 3.0
- 3: C1-O2-C3-C4 -1°; C6-C7-C8-C9 -88°; C7-C8-C9-C10 67°; C8-C9-C10-N11 -129°; C9-C10-N11-H24 15° | 3.0
- 4: C1-O2-C3-C4 0°; C6-C7-C8-C9 -87°; C7-C8-C9-C10 -66°; C8-C9-C10-N11 123°; C9-C10-N11-H24 -16° | 3.5